# Interaction energies, computed (isolated molecules, molecules kept rigid in the shapes that they have in contact, zero with the same shapes far apart, ±0.4 kJ/mol)

## CSCCN and O=c1cc[nH]c(=O)[nH]1, N···H

{"distance_angstrom": 1.48, "interaction_energy_kj_per_mol": -28}
{"distance_angstrom": 1.68, "interaction_energy_kj_per_mol": -54}
{"distance_angstrom": 1.88, "interaction_energy_kj_per_mol": -60}
{"distance_angstrom": 2.08, "interaction_energy_kj_per_mol": -56}
{"distance_angstrom": 2.28, "interaction_energy_kj_per_mol": -50}
{"distance_angstrom": 2.58, "interaction_energy_kj_per_mol": -39}
{"distance_angstrom": 2.88, "interaction_energy_kj_per_mol": -29}
{"distance_angstrom": 3.38, "interaction_energy_kj_per_mol": -18}
{"distance_angstrom": 3.88, "interaction_energy_kj_per_mol": -12}
{"distance_angstrom": 4.88, "interaction_energy_kj_per_mol": -5}
{"distance_angstrom": 5.88, "interaction_energy_kj_per_mol": -3}
{"distance_angstrom": 7.88, "interaction_energy_kj_per_mol": -1}

## C[S@@](=O)[C@@H]1C=N1 and FC(F)F, S···C

{"distance_angstrom": 3.36, "interaction_energy_kj_per_mol": -16}
{"distance_angstrom": 3.56, "interaction_energy_kj_per_mol": -27}
{"distance_angstrom": 3.76, "interaction_energy_kj_per_mol": -30}
{"distance_angstrom": 3.96, "interaction_energy_kj_per_mol": -28}
{"distance_angstrom": 4.16, "interaction_energy_kj_per_mol": -25}
{"distance_angstrom": 4.46, "interaction_energy_kj_per_mol": -20}
{"distance_angstrom": 4.76, "interaction_energy_kj_per_mol": -16}
{"distance_angstrom": 5.26, "interaction_energy_kj_per_mol": -10}
{"distance_angstrom": 5.76, "interaction_energy_kj_per_mol": -7}
{"distance_angstrom": 6.76, "interaction_energy_kj_per_mol": -4}
{"distance_angstrom": 7.76, "interaction_energy_kj_per_mol": -2}
{"distance_angstrom": 9.76, "interaction_energy_kj_per_mol": -1}

## CF and O=c1cccc[nH]1, F···H

{"distance_angstrom": 1.52, "interaction_energy_kj_per_mol": -9}
{"distance_angstrom": 1.72, "interaction_energy_kj_per_mol": -27}
{"distance_angstrom": 1.92, "interaction_energy_kj_per_mol": -31}
{"distance_angstrom": 2.12, "interaction_energy_kj_per_mol": -29}
{"distance_angstrom": 2.32, "interaction_energy_kj_per_mol": -25}
{"distance_angstrom": 2.62, "interaction_energy_kj_per_mol": -19}
{"distance_angstrom": 2.92, "interaction_energy_kj_per_mol": -14}
{"distance_angstrom": 3.42, "interaction_energy_kj_per_mol": -9}
{"distance_angstrom": 3.92, "interaction_energy_kj_per_mol": -6}
{"distance_angstrom": 4.92, "interaction_energy_kj_per_mol": -3}
{"distance_angstrom": 5.92, "interaction_energy_kj_per_mol": -2}
{"distance_angstrom": 7.92, "interaction_energy_kj_per_mol": -1}

## Nc1cnc[nH]1 and c1ccccc1, H···C

{"distance_angstrom": 2.13, "interaction_energy_kj_per_mol": -13}
{"distance_angstrom": 2.33, "interaction_energy_kj_per_mol": -20}
{"distance_angstrom": 2.53, "interaction_energy_kj_per_mol": -22}
{"distance_angstrom": 2.73, "interaction_energy_kj_per_mol": -21}
{"distance_angstrom": 2.93, "interaction_energy_kj_per_mol": -19}
{"distance_angstrom": 3.23, "interaction_energy_kj_per_mol": -15}
{"distance_angstrom": 3.53, "interaction_energy_kj_per_mol": -12}
{"distance_angstrom": 4.03, "interaction_energy_kj_per_mol": -8}
{"distance_angstrom": 4.53, "interaction_energy_kj_per_mol": -5}
{"distance_angstrom": 5.53, "interaction_energy_kj_per_mol": -2}
{"distance_angstrom": 6.53, "interaction_energy_kj_per_mol": -1}
{"distance_angstrom": 8.53, "interaction_energy_kj_per_mol": 0}